Computed isomers (gas phase, 298.15 K)

C7H11NO2S (±0.2 kcal/mol)

isomer: ΔH relative to the lowest isomer listed (kcal/mol)
C=C[C@@H](OC)S/C=C\C(N)=O: 0.0
C=C[C@@H](OC)S/C=C/C(N)=O: 0.4

C9H8FN (±0.5 kcal/mol)

Cc1cc2cccc(F)c2[nH]1: 0.0
Cc1cccc2cc(F)[nH]c12: 3.1
FCc1c[nH]c2ccccc12: 4.0
C[C@@H](F)c1ccc(C#N)cc1: 7.6
N#CCCc1cccc(F)c1: 9.9
N#Cc1cccc(CCF)c1: 10.5
N#CC[C@@H](F)c1ccccc1: 11.0
N#C[C@@H](F)Cc1ccccc1: 15.5
C#Cc1cccc(NCF)c1: 44.2
C#CC[C@@H](F)c1ccncc1: 50.3
C#CCNc1cccc(F)c1: 52.1
C#C[C@@H](F)Cc1ccncc1: 52.7

C7H16N2O (±0.5 kcal/mol)

COC/C=C/N(C)CCN: 0.0
CO/C=C/N(C)CN(C)C: 10.3